## Bond lengths and angles, calculated (gas phase, atoms numbered as in the SMILES, hydrogens last)

### N[C@H]1C(=O)OC[C@H]1c1ccc(C(F)(F)F)cc1

bond	length (Å)
N1-C2	1.440
C2-C3	1.527
C3=O4	1.195
C3-O5	1.356
O5-C6	1.442
C6-C7	1.528
C7-C8	1.509
C8:C9	1.395
C9:C10	1.388
C10:C11	1.390
C11-C12	1.500
C12-F13	1.337
C12-F14	1.337
C12-F15	1.341
C11:C16	1.389
C16:C17	1.389
C7-C2	1.536
C17:C8	1.397
N1-H18	1.013
N1-H19	1.012
C2-H20	1.094
C6-H21	1.086
C6-H22	1.090
C7-H23	1.088
C9-H24	1.082
C10-H25	1.080
C16-H26	1.080
C17-H27	1.082

angle	value (degrees)
N1-C2-C3	116.6
N1-C2-C7	115.5
C3-C2-C7	101.9
C2-C3-O4	127.7
C2-C3-O5	109.2
O4-C3-O5	123.0
C3-O5-C6	109.7
O5-C6-C7	106.1
C6-C7-C8	114.0
C6-C7-C2	100.0
C8-C7-C2	112.1
C7-C8-C9	119.1
C7-C8-C17	122.1
C9-C8-C17	118.8

### N[C@H]1COC(=O)[C@H]1Cc1ccccc1

bond	length (Å)
N1-C2	1.454
C2-C3	1.523
C3-O4	1.442
O4-C5	1.356
C5=O6	1.196
C5-C7	1.518
C7-C8	1.521
C8-C9	1.506
C9:C10	1.393
C10:C11	1.392
C11:C12	1.389
C12:C13	1.392
C13:C14	1.389
C7-C2	1.537
C14:C9	1.397
N1-H15	1.013
N1-H16	1.011
C2-H17	1.088
C3-H18	1.085
C3-H19	1.090
C7-H20	1.096
C8-H21	1.090
C8-H22	1.091
C10-H23	1.083
C11-H24	1.081
C12-H25	1.081
C13-H26	1.081
C14-H27	1.083

angle	value (degrees)
N1-C2-C3	109.6
N1-C2-C7	116.2
C3-C2-C7	99.8
C2-C3-O4	105.3
C3-O4-C5	109.6
O4-C5-O6	122.6
O4-C5-C7	109.1
O6-C5-C7	128.3
C5-C7-C8	113.0
C5-C7-C2	102.1
C8-C7-C2	118.0
C7-C8-C9	112.0
C8-C9-C10	121.0
C8-C9-C14	120.6

### N[C@H]1COC(=O)[C@@H]1Cc1ccccc1

bond	length (Å)
N1-C2	1.449
C2-C3	1.524
C3-O4	1.435
O4-C5	1.356
C5=O6	1.196
C5-C7	1.518
C7-C8	1.525
C8-C9	1.504
C9:C10	1.396
C10:C11	1.389
C11:C12	1.392
C12:C13	1.390
C13:C14	1.392
C7-C2	1.532
C14:C9	1.394
N1-H15	1.012
N1-H16	1.013
C2-H17	1.093
C3-H18	1.085
C3-H19	1.092
C7-H20	1.097
C8-H21	1.090
C8-H22	1.092
C10-H23	1.083
C11-H24	1.081
C12-H25	1.081
C13-H26	1.081
C14-H27	1.083

angle	value (degrees)
N1-C2-C3	110.6
N1-C2-C7	119.5
C3-C2-C7	101.2
C2-C3-O4	105.9
C3-O4-C5	110.0
O4-C5-O6	122.4
O4-C5-C7	109.7
O6-C5-C7	127.9
C5-C7-C8	112.0
C5-C7-C2	102.7
C8-C7-C2	116.9
C7-C8-C9	111.6
C8-C9-C10	120.4
C8-C9-C14	121.0